# Computed electron affinities of radicals (isolated molecules, 298.15 K, from a machine-learned potential, ±0.02 eV)

radical: anion; electron affinity (eV)
O=C[CH]C(O)=CC1CCC1: O=C[CH-]C(O)=CC1CCC1; 2.174
[O]C(=CC1CCC1)CC=O: O=CCC([O-])=CC1CCC1; 2.226
CC(=O)[C]1CCCC1[N+](=O)[O-]: CC(=O)[C-]1CCCC1[N+](=O)[O-]; 2.229
[CH2]C(=O)C1CCCC1[N+](=O)[O-]: [CH2-]C(=O)C1CCCC1[N+](=O)[O-]; 2.408
CCOP([O])(=O)O: CCOP(=O)([O-])O; 4.262